# Geometry (computed, isolated molecules, Å, at the energy minimum)

## CC(C)(C)OCCc1ncncc1CO, C11H18N2O2

Rotational constants (GHz): 0.898, 0.451, 0.406

33
CC(C)(C)OCCc1ncncc1CO C11H18N2O2
C -0.42 1.88 -0.97
H -0.66 -2.14 -3.36
H 2.11 -0.24 0.72
H 0.03 1.18 3.53
C 1.86 -0.18 -2.89
C -0.73 -0.30 -2.26
N 1.37 0.82 -2.16
N 1.19 -1.25 -3.34
H 1.20 1.60 0.40
H 1.36 0.03 3.77
O -0.50 0.55 1.00
C 0.07 0.76 -1.84
H -0.04 2.83 -1.37
C 1.41 -0.94 1.16
C -0.10 -1.28 -3.01
H -1.51 -0.73 2.98
H 2.91 -0.13 -3.14
H 1.97 -1.59 1.84
H -1.79 -0.38 0.03
C 0.11 1.71 0.44
O -2.36 -0.90 -0.56
H -0.19 -1.89 3.20
H 1.55 1.38 2.66
H -0.13 2.58 1.05
C 0.29 -0.23 1.92
C -0.69 -1.24 2.48
C -2.18 -0.43 -1.88
H -2.70 0.52 -2.03
H -2.66 -1.17 -2.53
H 0.99 -1.55 0.37
C 0.84 0.65 3.03
H -1.10 -1.86 1.68
H -1.50 1.93 -0.95

## COc1ccc(CSSCC(F)F)cc1, C10H12F2OS2

Rotational constants (GHz): 0.617, 0.321, 0.250

27
COc1ccc(CSSCC(F)F)cc1 C10H12F2OS2
C 0.43 -0.09 1.63
H -1.37 0.93 2.20
H 0.32 -0.84 2.40
H -0.44 -0.97 -0.83
H 0.77 2.59 -1.11
H -2.11 3.09 2.21
H 2.42 -1.80 1.80
O -1.29 2.89 0.31
H 0.60 -2.04 -2.93
H -3.02 2.05 1.09
C 1.52 -0.15 0.77
H 2.47 0.80 -0.90
C 2.48 -1.28 0.85
C -0.65 -1.99 -1.14
C -0.54 0.91 1.52
F -0.93 -3.30 -3.08
H 3.51 -0.95 0.70
C 0.69 1.83 -0.34
S 0.35 -3.16 -0.19
C -2.41 2.95 1.17
H -1.69 -2.23 -0.91
C -0.41 1.87 0.52
F -1.15 -1.14 -3.26
H -2.99 3.81 0.84
C -0.45 -2.12 -2.63
S 2.25 -2.51 -0.49
C 1.63 0.84 -0.22

## CSN1C=CCC1, C5H9NS

Rotational constants (GHz): 5.544, 1.382, 1.261

16
CSN1C=CCC1 C5H9NS
H -1.84 2.29 0.34
H -1.69 -0.80 0.20
C 1.40 -0.19 -0.37
C -0.03 -1.99 -0.64
H -0.48 -1.34 1.38
H 2.21 0.52 -0.40
C -0.63 -0.99 0.35
H -0.06 -3.01 -0.26
H -0.95 3.48 1.32
S 0.15 1.41 1.36
H 2.18 -1.95 -1.30
H -0.56 -1.97 -1.59
C -0.86 2.68 0.59
H -0.37 3.06 -0.31
C 1.37 -1.45 -0.81
N 0.15 0.24 0.13

## C[C@H]([C@H]1CCCCCN1)[C@@H]1C[C@H](C(F)F)CCO1, C14H25F2NO

Rotational constants (GHz): 0.787, 0.184, 0.179

43
C[C@H]([C@H]1CCCCCN1)[C@@H]1C[C@H](C(F)F)CCO1 C14H25F2NO
C 0.80 0.48 0.93
H -0.82 0.55 -1.37
H 0.82 -1.73 -2.48
H -1.20 -2.94 0.78
H 1.32 1.75 -1.65
C -1.76 -3.41 -1.24
H 1.88 3.13 2.56
C -0.95 -2.60 -0.23
C 0.01 1.79 0.99
H -0.98 1.63 0.57
H 1.58 -1.00 -0.35
H 2.75 1.21 -0.75
H -1.71 -4.46 -0.97
H 2.25 0.37 -2.22
H -1.83 3.53 2.07
C -0.84 3.57 2.51
H -1.10 -1.79 -4.25
C -0.03 -1.04 -2.56
H 3.03 1.06 3.24
C -0.09 2.27 2.43
F -0.15 4.57 1.88
H 0.26 -0.27 1.51
H -2.14 -1.00 -0.57
C -1.22 -1.78 -3.17
H 0.30 -0.25 -3.24
C -0.30 -0.39 -1.19
H 1.47 0.24 3.43
H 0.12 -2.79 -0.36
H -2.81 -3.11 -1.12
H -2.05 -3.76 -3.32
H 1.24 2.60 4.11
N -1.18 -1.16 -0.30
C 1.30 2.35 3.05
H -2.15 -1.24 -2.97
C 1.89 0.88 -1.33
C -1.34 -3.23 -2.69
F -0.98 3.96 3.81
H 0.52 2.55 0.39
H -0.37 -3.71 -2.84
C 2.01 1.02 2.87
O 2.09 0.66 1.51
H -0.69 1.55 3.00
C 1.02 -0.06 -0.48